Enthalpies of homolysis, computed (gas phase, 298.15 K, ±0.5 kcal/mol)

**CC(=O)CSCC(N)=O**

bond: radicals formed | enthalpy of homolysis (kcal/mol)
N-H: CC(=O)CSCC([NH])=O + hydrogen atom, [H] | 113.1
C-N: CC(=O)CSC[C]=O + amino radical, [NH2] | 98.7
C-H: [CH2]C(=O)CSCC(N)=O + hydrogen atom, [H] | 94.1
C-H: CC(=O)CS[CH]C(N)=O + hydrogen atom, [H] | 89.9
C-C: methyl radical, [CH3] + NC(=O)CSC[C]=O | 85.1
C-H: CC(=O)[CH]SCC(N)=O + hydrogen atom, [H] | 82.8
C-C: [CH2]SCC(C)=O + N[C]=O | 80.4
C-C: acetyl radical, C[C]=O + [CH2]SCC(N)=O | 76.2
C-S: CC(=O)C[S] + [CH2]C(N)=O | 72.0
C-S: [CH2]C(C)=O + NC(=O)C[S] | 68.1

**CC(=O)CSCCC#N**

C-C: [CH2]CSCC(C)=O + [C]#N | 118.8
C-H: [CH2]C(=O)CSCCC#N + hydrogen atom, [H] | 96.0
C-H: CC(=O)CS[CH]CC#N + hydrogen atom, [H] | 94.7
C-H: CC(=O)CSC[CH]C#N + hydrogen atom, [H] | 92.5
C-H: CC(=O)[CH]SCCC#N + hydrogen atom, [H] | 85.3
C-C: methyl radical, [CH3] + N#CCCSC[C]=O | 85.3
C-C: acetyl radical, C[C]=O + [CH2]SCCC#N | 76.5
C-C: [CH2]SCC(C)=O + [CH2]C#N | 75.8
C-S: CC(=O)C[S] + [CH2]CC#N | 75.7
C-S: [CH2]C(C)=O + N#CCC[S] | 68.9

**CC(=O)CSCCN**

N-H: CC(=O)CSCC[NH] + hydrogen atom, [H] | 100.4
C-H: [CH2]C(=O)CSCCN + hydrogen atom, [H] | 96.0
C-H: CC(=O)CS[CH]CN + hydrogen atom, [H] | 94.3
C-H: CC(=O)CSC[CH]N + hydrogen atom, [H] | 88.1
C-C: methyl radical, [CH3] + NCCSC[C]=O | 85.2
C-N: [CH2]CSCC(C)=O + amino radical, [NH2] | 85.2
C-H: CC(=O)[CH]SCCN + hydrogen atom, [H] | 84.8
C-C: acetyl radical, C[C]=O + [CH2]SCCN | 76.6
C-C: [CH2]SCC(C)=O + [CH2]N | 76.6
C-S: CC(=O)C[S] + [CH2]CN | 76.5
C-S: [CH2]C(C)=O + NCC[S] | 68.3

**CC(=O)CSCO**

O-H: CC(=O)CSC[O] + hydrogen atom, [H] | 106.0
C-H: [CH2]C(=O)CSCO + hydrogen atom, [H] | 96.0
C-H: CC(=O)CS[CH]O + hydrogen atom, [H] | 90.3
C-O: [CH2]SCC(C)=O + hydroxyl radical, [OH] | 89.6
C-C: methyl radical, [CH3] + O=[C]CSCO | 85.9
C-H: CC(=O)[CH]SCO + hydrogen atom, [H] | 82.1
C-C: acetyl radical, C[C]=O + [CH2]SCO | 78.0
C-S: CC(=O)C[S] + [CH2]O | 74.5
C-S: [CH2]C(C)=O + OC[S] | 69.7